Molecules in contact, calculated (isolated molecules, best geometry found, against the relaxed molecules far apart, from a machine-learned potential, ±0.1 kcal/mol)

{"pair": "[SiH3]C1C=C1 with toluene (Cc1ccccc1)", "interaction_energy_kcal_per_mol": -4.4, "closest_contact": "H···C 2.71 Å"}
{"pair": "formate (O=C[O-]) with cyclopentadiene (C1=CCC=C1)", "interaction_energy_kcal_per_mol": -9.4, "closest_contact": "O···H 2.18 Å"}

25
[SiH3]C1C=C1 and Cc1ccccc1, interaction energy -4.4 kcal/mol
Si 1.735 2.203 1.387
C 0.409 1.202 2.218
C -0.992 1.767 2.423
C -0.895 0.875 1.498
H 1.108 3.106 0.397
H 2.488 3.019 2.366
H 2.717 1.342 0.688
H 0.748 0.474 2.956
H -1.576 2.464 2.993
H -1.323 0.275 0.716
C 0.429 -2.925 -0.111
C -0.058 -1.712 -0.852
C 0.810 -0.657 -1.135
C 0.357 0.487 -1.782
C -0.978 0.592 -2.163
C -1.850 -0.456 -1.895
C -1.391 -1.598 -1.245
H 1.432 -3.204 -0.429
H -0.231 -3.775 -0.272
H 0.467 -2.729 0.962
H 1.848 -0.728 -0.837
H 1.043 1.296 -1.985
H -1.332 1.481 -2.664
H -2.888 -0.388 -2.192
H -2.076 -2.411 -1.039

15
O=C[O-] and C1=CCC=C1, interaction energy -9.4 kcal/mol
O 1.514 1.568 1.893
C 2.229 0.615 2.274
O 2.235 -0.577 1.888
H 2.972 0.860 3.079
C -0.853 0.575 -1.869
C -0.305 0.827 -0.660
C -0.487 -0.358 0.225
C -1.228 -1.324 -0.641
C -1.432 -0.770 -1.856
H -0.857 1.238 -2.722
H 0.232 1.700 -0.325
H -1.036 -0.092 1.134
H 0.486 -0.711 0.602
H -1.539 -2.311 -0.332
H -1.932 -1.238 -2.693